Enthalpies of isomers, computed (isolated molecules, 298.15 K)

C17H27F3S (±1.3 kJ/mol)

isomer                                     enthalpy above the lowest of these (kJ/mol)
FC(F)(F)C1(S[C@]23CCCC[C@@H]2CCCC3)CCCCC1  0.0
FC(F)(F)C1(S[C@]23CCCC[C@H]2CCCC3)CCCCC1   11.5

C12H12S (±2 kJ/mol)

isomer                              enthalpy above the lowest of these (kJ/mol)
CCc1cccc2ccc(S)cc12                 0.0
CCc1ccc(-c2cccs2)cc1                31.8
C1=C[C@@H]2C=C(c3cccs3)[C@H](C1)C2  138.6
C=C/C=C/C=C/C=C/c1cccs1             212.3
CC#CCC(=S)c1ccc(C)cc1               221.6

C10H17BrO (±0.9 kJ/mol)

isomer                               enthalpy above the lowest of these (kJ/mol)
CC(C)C[C@@]12C[C@@H]1CO[C@H](Br)C2   0.0
CC(C)C[C@@]12C[C@@H]1CO[C@@H](Br)C2  4.0
CC(C)C[C@@]12C[C@H]1CO[C@H](Br)C2    136.3